Geometry and vibrations (computed, isolated molecules, Å, at the energy minimum):

**C/C(=C\Br)c1ccc(F)cc1, C9H8BrF**

19
C9H8BrF
C -0.6260 1.8883 1.5145
C -1.0178 0.5793 0.9013
C -2.1860 -0.0337 1.1177
Br -3.5361 0.6053 2.2657
C -0.0473 -0.0737 -0.0115
C 0.7085 0.6878 -0.9077
C 1.6066 0.0883 -1.7818
C 1.7499 -1.2860 -1.7431
F 2.6231 -1.8715 -2.5779
C 1.0348 -2.0751 -0.8614
C 0.1407 -1.4591 0.0051
H 0.3365 1.7941 2.0171
H -1.3688 2.2279 2.2297
H -0.5184 2.6568 0.7483
H -2.4648 -0.9555 0.6326
H 0.5886 1.7611 -0.9381
H 2.1868 0.6687 -2.4833
H 1.1918 -3.1431 -0.8485
H -0.4020 -2.0600 0.7213

Harmonic vibrations (cm^-1): 32, 70, 84, 139, 199, 213, 272, 311, 390, 423, 431, 497, 528, 548, 645, 722, 726, 749, 816, 830, 844, 860, 959, 978, 997, 1033, 1061, 1088, 1118, 1180, 1250, 1269, 1303, 1325, 1343, 1417, 1438, 1487, 1497, 1551, 1629, 1656, 1663, 3043, 3104, 3154, 3193, 3199, 3217, 3218, 3222
Zero-point energy: 376.4 kJ/mol
Entropy at 298.15 K (vibrations below 60 cm^-1 counted as 60): 432.6 J/(mol K)
Rotational constants (GHz): 2.838, 0.274, 0.256

**C/C(=C\Br)c1ccccc1, C9H9Br**

19
C9H9Br
C -1.9317 -0.9639 1.2400
C -1.0149 0.2027 1.0371
C -1.0798 1.3442 1.7295
Br -2.3603 1.7209 3.0601
C 0.0393 0.0802 -0.0007
C 0.7419 -1.1177 -0.1622
C 1.7420 -1.2310 -1.1201
C 2.0506 -0.1530 -1.9420
C 1.3486 1.0390 -1.8009
C 0.3499 1.1529 -0.8415
H -1.3762 -1.8352 1.5876
H -2.7028 -0.7406 1.9709
H -2.4030 -1.2360 0.2955
H -0.3844 2.1561 1.5891
H 0.5189 -1.9627 0.4738
H 2.2808 -2.1623 -1.2225
H 2.8246 -0.2437 -2.6908
H 1.5693 1.8778 -2.4460
H -0.2129 2.0722 -0.7567

Harmonic vibrations (cm^-1): 30, 84, 99, 143, 218, 255, 294, 360, 411, 481, 547, 581, 627, 708, 733, 767, 777, 826, 858, 933, 989, 996, 1006, 1017, 1048, 1061, 1092, 1107, 1174, 1204, 1250, 1308, 1342, 1356, 1419, 1477, 1487, 1496, 1532, 1620, 1649, 1661, 3044, 3104, 3153, 3180, 3186, 3194, 3201, 3210, 3223
Zero-point energy: 397.9 kJ/mol
Entropy at 298.15 K (vibrations below 60 cm^-1 counted as 60): 414.5 J/(mol K)
Rotational constants (GHz): 2.967, 0.378, 0.345

**C/C(=C\C#N)B(O)O, C4H6BNO2**

14
C4H6BNO2
C -1.1640 -0.8660 -0.3642
C 0.0451 -0.0097 -0.1267
C 0.9049 0.3075 -1.1119
C 0.7390 -0.1399 -2.4614
N 0.6005 -0.5031 -3.5532
B 0.3330 0.5526 1.3132
O -0.4911 0.3137 2.3728
O 1.4444 1.3071 1.5091
H -2.0753 -0.3248 -0.1012
H -1.1270 -1.7620 0.2591
H -1.2493 -1.1816 -1.4017
H 1.7676 0.9270 -0.9117
H -1.2540 -0.2237 2.1596
H 1.5260 1.6029 2.4180

Harmonic vibrations (cm^-1): 52, 124, 125, 158, 209, 315, 334, 414, 441, 514, 525, 567, 580, 676, 775, 883, 943, 1012, 1027, 1035, 1054, 1161, 1340, 1393, 1415, 1450, 1497, 1498, 1656, 2269, 3024, 3083, 3129, 3201, 3862, 3887
Zero-point energy: 272.9 kJ/mol
Entropy at 298.15 K (vibrations below 60 cm^-1 counted as 60): 383.6 J/(mol K)
Rotational constants (GHz): 4.464, 1.139, 0.912

**C/C(=C/C#N)C1CC1, C7H9N**

17
C7H9N
C -1.0778 1.5910 -0.7845
C 0.0530 0.6783 -0.4218
C 1.1187 0.5674 -1.2316
C 2.2725 -0.2236 -0.9417
N 3.2331 -0.8430 -0.7496
C -0.0953 -0.0393 0.8687
C -1.1081 -1.1545 0.9716
C 0.3600 -1.4515 1.0802
H -2.0077 1.0266 -0.8559
H -1.2191 2.3374 -0.0012
H -0.9003 2.1040 -1.7267
H 1.1555 1.1165 -2.1624
H -0.0521 0.6150 1.7316
H -1.6025 -1.4532 0.0587
H -1.7172 -1.2047 1.8607
H 0.8262 -1.9639 0.2543
H 0.7610 -1.7026 2.0496

Harmonic vibrations (cm^-1): 56, 136, 144, 195, 223, 255, 361, 432, 486, 570, 596, 737, 798, 827, 840, 930, 943, 994, 1047, 1057, 1076, 1096, 1122, 1128, 1191, 1204, 1232, 1340, 1416, 1440, 1476, 1484, 1493, 1519, 1686, 2272, 3036, 3101, 3135, 3143, 3145, 3163, 3187, 3235, 3256
Zero-point energy: 372.1 kJ/mol
Entropy at 298.15 K (vibrations below 60 cm^-1 counted as 60): 375.0 J/(mol K)
Rotational constants (GHz): 2.799, 1.803, 1.165